## Calculated electron affinities of radicals (gas phase, 298.15 K, from a machine-learned potential, ±0.6 kcal/mol)

radical                         anion                            electron affinity (kcal/mol)
COC(=O)c1cc([N]N)ncc1Nc1nnco1   COC(=O)c1cc([N-]N)ncc1Nc1nnco1   38.9
COC(=O)c1cc(N[NH])ncc1Nc1nnco1  COC(=O)c1cc(N[NH-])ncc1Nc1nnco1  29.5
COC(=O)c1cc(NN)ncc1[N]c1nnco1   COC(=O)c1cc(NN)ncc1[N-]c1nnco1   65.8
CC[C]1CC(Cc2ccccc2)CCC1=O       CC[C-]1CC(Cc2ccccc2)CCC1=O       37.5
CCC1CC(Cc2ccccc2)C[CH]C1=O      CCC1CC(Cc2ccccc2)C[CH-]C1=O      39.5
CN(C)C[N]C(=O)NCCl              CN(C)C[N-]C(=O)NCCl              68.7
[C]#CC1CCC1C(N)=O               [C-]#CC1CCC1C(N)=O               80.1
C#CC1CC[C]1C(N)=O               C#CC1CC[C-]1C(N)=O               35.7
C#CC1CCC1C([NH])=O              C#CC1CCC1C([NH-])=O              70.0